# Enthalpies of isomers of C16H13N3O3S2 (calculated, gas phase, 298.15 K, ±1 kcal/mol)

| isomer | enthalpy above the lowest of these (kcal/mol) |
| --- | --- |
| C=Cc1ccccc1S(=O)(=O)c1cnnc2nc(O)c(SC)cc12 | 0.0 |
| COc1cnccc1/C=C\c1csc(S(=O)(=O)c2ccnnc2)c1 | 29.0 |